Binding of pairs of molecules (calculated, isolated molecules, best geometry found, against the relaxed molecules far apart, from a machine-learned potential, ±0.1 kcal/mol):

| pair | energy gained on contact (kcal/mol) |
| --- | --- |
| BrN1CCCO1 with fluoroform (FC(F)F) | 4.7 |

17
BrN1CCCO1 and FC(F)F, energy gained on contact 4.7 kcal/mol
Br -2.167 -1.875 -0.721
N -0.746 -0.814 0.166
C -1.297 0.538 0.382
C -1.221 1.231 -0.977
C -0.123 0.436 -1.682
O 0.269 -0.602 -0.747
H -0.618 0.997 1.101
H -2.293 0.467 0.804
H -2.164 1.145 -1.509
H -0.968 2.283 -0.875
H -0.476 -0.044 -2.593
H 0.779 1.005 -1.886
F 1.676 0.211 1.992
C 2.160 -0.994 1.675
F 3.216 -0.817 0.885
F 2.574 -1.577 2.800
H 1.399 -1.588 1.184